Proton affinities, computed (gas phase, 298.15 K, ±0.5 kcal/mol)

NC1CCN(Cl)CC1:

| ion formed | atom | proton affinity (kcal/mol) |
| --- | --- | --- |
| [NH3+]C1CCN(Cl)CC1 | N | 219.4 |
| NC1CC[NH+](Cl)CC1 | N | 217.0 |

COP(=O)(OC)OC=CCC=O:

| ion formed | atom | proton affinity (kcal/mol) |
| --- | --- | --- |
| COP(=[OH+])(OC)OC=CCC=O | O | 219.1 |
| COP(=O)(OC=CCC=O)[OH+]C | O | 195.2 |